Electron affinities of radicals (computed, isolated molecules, 298.15 K, from a machine-learned potential, ±0.5 kcal/mol)

{"radical": "COc1cccnc1OP([O])(=O)O", "anion": "COc1cccnc1OP(=O)([O-])O", "electron_affinity_kcal_per_mol": 104.8}
{"radical": "COc1ncccc1[NH]", "anion": "COc1ncccc1[NH-]", "electron_affinity_kcal_per_mol": 39.2}
{"radical": "COc1ncccc1[N]C(C)=O", "anion": "COc1ncccc1[N-]C(C)=O", "electron_affinity_kcal_per_mol": 61.7}
{"radical": "[CH2]C(=O)Nc1cccnc1OC", "anion": "[CH2-]C(=O)Nc1cccnc1OC", "electron_affinity_kcal_per_mol": 45.4}
{"radical": "[CH2]S(=O)(=O)c1cccnc1OC", "anion": "[CH2-]S(=O)(=O)c1cccnc1OC", "electron_affinity_kcal_per_mol": 55.4}